## Vibrations, calculated (gas phase, harmonic)

### CC(C)(CN)CC(=O)O, C6H13NO2

Harmonic vibrations (cm^-1): 76, 122, 193, 208, 238, 244, 272, 318, 326, 361, 383, 433, 468, 519, 608, 702, 801, 866, 896, 916, 937, 954, 959, 967, 1020, 1058, 1077, 1128, 1157, 1238, 1266, 1281, 1309, 1336, 1363, 1408, 1421, 1439, 1466, 1486, 1490, 1500, 1512, 1514, 1526, 1656, 1826, 3011, 3025, 3032, 3058, 3079, 3097, 3106, 3111, 3119, 3121, 3390, 3505, 3585
Zero-point energy: 5.299 eV
Entropy at 298.15 K (vibrations below 60 cm^-1 counted as 60): 399.6 J/(mol K)
Rotational constants (GHz): 2.119, 1.378, 1.042

### CC(C)(CN)CC(F)(F)F, C6H12F3N

Harmonic vibrations (cm^-1): 32, 115, 166, 188, 210, 227, 237, 267, 291, 323, 337, 376, 396, 475, 521, 549, 550, 684, 775, 847, 859, 898, 910, 951, 964, 993, 1043, 1090, 1109, 1150, 1161, 1242, 1261, 1292, 1313, 1338, 1363, 1399, 1407, 1415, 1434, 1479, 1492, 1498, 1509, 1512, 1525, 1668, 3019, 3030, 3036, 3062, 3072, 3101, 3106, 3115, 3127, 3132, 3530, 3612
Zero-point energy: 5.008 eV
Entropy at 298.15 K (vibrations below 60 cm^-1 counted as 60): 422.9 J/(mol K)
Rotational constants (GHz): 1.833, 0.986, 0.844

### CC(C)(CN)CC1CC1, C8H17N

Harmonic vibrations (cm^-1): 69, 96, 170, 174, 221, 234, 246, 290, 304, 335, 350, 370, 421, 500, 517, 750, 790, 817, 840, 848, 881, 916, 938, 952, 958, 992, 1018, 1044, 1053, 1078, 1091, 1099, 1140, 1161, 1207, 1224, 1243, 1263, 1270, 1322, 1342, 1367, 1398, 1410, 1430, 1435, 1472, 1481, 1493, 1498, 1506, 1511, 1519, 1525, 1660, 2969, 3010, 3020, 3026, 3068, 3082, 3094, 3100, 3103, 3106, 3138, 3143, 3158, 3225, 3238, 3506, 3588
Zero-point energy: 6.560 eV
Entropy at 298.15 K (vibrations below 60 cm^-1 counted as 60): 414.3 J/(mol K)
Rotational constants (GHz): 2.248, 1.150, 0.964

### CC(C)(CN)CC=O, C6H13NO

Harmonic vibrations (cm^-1): 64, 109, 171, 218, 234, 265, 268, 306, 324, 354, 375, 449, 520, 537, 726, 868, 884, 909, 942, 958, 987, 1005, 1021, 1077, 1099, 1154, 1197, 1232, 1286, 1301, 1327, 1366, 1400, 1414, 1424, 1430, 1482, 1492, 1496, 1508, 1511, 1521, 1670, 1765, 2935, 2984, 3026, 3028, 3043, 3066, 3098, 3102, 3105, 3114, 3127, 3502, 3593
Zero-point energy: 5.106 eV
Entropy at 298.15 K (vibrations below 60 cm^-1 counted as 60): 394.4 J/(mol K)
Rotational constants (GHz): 2.529, 1.709, 1.335

### CC(C)(CN)CCl, C5H12ClN

Harmonic vibrations (cm^-1): 90, 166, 198, 227, 242, 252, 278, 332, 338, 377, 463, 519, 735, 779, 853, 900, 918, 942, 963, 987, 1047, 1094, 1138, 1172, 1227, 1292, 1312, 1326, 1364, 1397, 1412, 1427, 1482, 1493, 1497, 1508, 1509, 1521, 1665, 3015, 3029, 3032, 3074, 3087, 3101, 3105, 3118, 3125, 3153, 3508, 3595
Zero-point energy: 4.611 eV
Entropy at 298.15 K (vibrations below 60 cm^-1 counted as 60): 379.2 J/(mol K)
Rotational constants (GHz): 2.566, 1.677, 1.326

### CC(C)(CN)CS, C5H13NS

Harmonic vibrations (cm^-1): 73, 158, 201, 224, 241, 268, 284, 308, 335, 335, 381, 463, 515, 713, 753, 799, 848, 920, 938, 954, 958, 1016, 1045, 1091, 1120, 1191, 1248, 1260, 1312, 1324, 1352, 1399, 1412, 1431, 1457, 1492, 1498, 1508, 1512, 1524, 1662, 2704, 2981, 3024, 3029, 3060, 3079, 3100, 3102, 3104, 3116, 3130, 3510, 3592
Zero-point energy: 4.839 eV
Entropy at 298.15 K (vibrations below 60 cm^-1 counted as 60): 387.4 J/(mol K)
Rotational constants (GHz): 2.548, 1.647, 1.306